Computed conformers (gas phase, atoms numbered as in the SMILES, hydrogens last, from a machine-learned potential, ±0.4 kJ/mol):

CC(=O)[C@H]1CCCCCNC1:

conformer	shape	energy above the lowest (kJ/mol)
1	C1-C2-C4-C5 78°	0.0
2	C1-C2-C4-C5 76°	1.8
3	C1-C2-C4-C5 140°	3.9
4	C1-C2-C4-C5 -68°	5.1
5	C1-C2-C4-C5 -42°	6.1

C=C[C@H]1CCC[C@H](C(N)=O)N1:

conformer	shape	energy above the lowest (kJ/mol)
1	C1-C2-C3-C4 -132°; C6-C7-C8-N9 -156°; C7-C8-N9-H23 -178°; C2 on C3 equatorial; C8 on C7 axial	0.0
2	C1-C2-C3-C4 113°; C6-C7-C8-N9 -155°; C7-C8-N9-H23 5°; C2 on C3 equatorial; C8 on C7 axial	3.3
3	C1-C2-C3-C4 119°; C6-C7-C8-N9 -100°; C7-C8-N9-H23 6°; C2 on C3 axial; C8 on C7 equatorial	6.0
4	C1-C2-C3-C4 -135°; C6-C7-C8-N9 -100°; C7-C8-N9-H23 7°; C2 on C3 axial; C8 on C7 equatorial	6.2
5	C1-C2-C3-C4 -143°; C6-C7-C8-N9 -151°; C7-C8-N9-H23 -175°; C2 on C3 axial; C8 on C7 equatorial	8.2

Cc1ccc(NC(=S)NCO)cc1:

conformer	shape	energy above the lowest (kJ/mol)
1	C4-C5-N6-C7 -64°; C5-N6-C7-S8 -177°; N6-C7-N9-C10 177°; C7-N9-C10-O11 -70°; N9-C10-O11-H23 70°	0.0
2	C4-C5-N6-C7 -119°; C5-N6-C7-S8 -179°; N6-C7-N9-C10 -175°; C7-N9-C10-O11 70°; N9-C10-O11-H23 -70°	0.1
3	C4-C5-N6-C7 -130°; C5-N6-C7-S8 2°; N6-C7-N9-C10 177°; C7-N9-C10-O11 -69°; N9-C10-O11-H23 69°	12.4
4	C4-C5-N6-C7 -50°; C5-N6-C7-S8 6°; N6-C7-N9-C10 176°; C7-N9-C10-O11 -69°; N9-C10-O11-H23 69°	14.1
5	C4-C5-N6-C7 40°; C5-N6-C7-S8 2°; N6-C7-N9-C10 21°; C7-N9-C10-O11 -74°; N9-C10-O11-H23 -57°; hydrogen bond N6-H···O11 2.08 Å	16.0

NS(=O)(=O)c1nnn[nH]1:

conformer	shape	energy above the lowest (kJ/mol)
1	H10-N1-S2-O3 -179°; N1-S2-C5-N6 0°	0.0
2	H10-N1-S2-O3 -1°; N1-S2-C5-N6 -59°	4.4

CP(C)C[C@H]([SiH3])N=O:

conformer	shape	energy above the lowest (kJ/mol)
1	C1-P2-C4-C5 -71°; P2-C4-C5-Si6 -151°; C4-C5-N7-O8 20°	0.0
2	C1-P2-C4-C5 59°; P2-C4-C5-Si6 -157°; C4-C5-N7-O8 20°	0.0
3	C1-P2-C4-C5 79°; P2-C4-C5-Si6 -165°; C4-C5-N7-O8 17°	0.7
4	C1-P2-C4-C5 -178°; P2-C4-C5-Si6 -163°; C4-C5-N7-O8 -145°	1.5
5	C1-P2-C4-C5 -163°; P2-C4-C5-Si6 -71°; C4-C5-N7-O8 15°	2.4